## Reaction thermochemistry, calculated (gas phase, 298.15 K, ±0.7 kcal/mol)

reaction	heat of reaction (kcal/mol)	ΔG (kcal/mol)	log10 K
COC(=O)CC(C#N)CC=O + methylamine (CN) ⇌ CN=CCC(C#N)CC(=O)OC + water (O)	-5.3	-4.5	3.3
COC(=O)CC(C#N)CC=O + hydroxylamine (NO) ⇌ COC(=O)CC(C#N)CC=NO + water (O)	-14.3	-12.5	9.2
COC(=O)CC(CC=O)C(F)F + methylamine (CN) ⇌ CN=CCC(CC(=O)OC)C(F)F + water (O)	-3.4	-1.8	1.3
COC(=O)CC(CC=O)C(F)F + methanol (CO) ⇌ COC(=O)CC(CC(O)OC)C(F)F	-10.7	3.3	-2.4
COC(=O)CC(CC=O)OC + water (O) ⇌ COC(=O)CC(CC(O)O)OC	-8.2	3.2	-2.3
COC(=O)CC(CC=O)OC + methanol (CO) ⇌ COC(=O)CC(CC(O)OC)OC	-12.3	1.8	-1.3
COC(=O)CC(CC=O)c1cccs1 + hydroxylamine (NO) ⇌ COC(=O)CC(CC=NO)c1cccs1 + water (O)	-13.3	-12.1	8.9
COC(=O)CC(CC=O)c1cccs1 + nitric acid (O[N+](=O)[O-]) ⇌ COC(=O)CC(CC=O)c1cc([N+](=O)[O-])cs1 + water (O)	-29.2	-27.8	20.3
COC(C)CC=O + hydrogen ([H][H]) ⇌ COC(C)CCO	-18.8	-9.8	7.2
COC(C)CC=O + methanol (CO) ⇌ COC(C)CC(O)OC	-14.7	-1.3	1.0
COC(CC=O)CCCO + water (O) ⇌ COC(CCCO)CC(O)O	-7.6	3.8	-2.8
COC(CC=O)CCCO + hydrogen peroxide (OO) ⇌ COC(CCCO)CC(=O)O + water (O)	-90.2	-88.9	65.1